Calculated geometry and vibrations (isolated molecules, Å, at the energy minimum)

**NCC/C=C\c1cccc(Br)c1, C10H12BrN**

Frequencies (harmonic, cm-1): 31, 82, 98, 118, 159, 183, 217, 262, 296, 321, 334, 419, 435, 470, 492, 580, 655, 689, 732, 759, 807, 828, 860, 896, 898, 913, 949, 989, 1005, 1011, 1021, 1098, 1104, 1118, 1127, 1170, 1192, 1211, 1226, 1278, 1321, 1340, 1341, 1357, 1425, 1431, 1459, 1492, 1514, 1521, 1607, 1640, 1654, 1695, 2978, 3038, 3081, 3113, 3132, 3154, 3186, 3194, 3198, 3215, 3494, 3584
Zero-point energy: 5.406 eV
Entropy at 298.15 K (vibrations below 60 cm^-1 counted as 60): 455.1 J/(mol K)
Rotational constants (GHz): 2.051, 0.249, 0.230

24
C10H12BrN
H 2.16 -2.48 -0.30
C 1.00 0.03 2.38
C -2.27 1.53 -1.31
C 1.83 -1.77 0.45
H -2.66 -0.57 -1.46
C 0.98 -0.72 0.08
C 2.22 -1.92 1.77
C -1.86 0.07 -1.09
H -3.20 1.71 -0.77
H -1.55 3.39 -0.87
H -0.03 1.04 0.80
C 0.59 0.19 1.07
H 2.15 -1.16 3.77
H -1.74 -0.12 -0.03
H -2.48 1.68 -2.38
H 0.69 0.75 3.13
H 1.37 -0.88 -2.04
H -0.40 2.33 -1.30
N -1.26 2.43 -0.77
Br 3.35 -3.37 2.23
C -0.60 -0.27 -1.84
H -0.69 -0.26 -2.92
C 1.82 -1.03 2.75
C 0.59 -0.61 -1.33

**NCC/C=C\c1cccc(C(N)=O)c1, C11H14N2O**

Frequencies (harmonic, cm-1): 40, 61, 68, 95, 137, 166, 184, 220, 285, 297, 324, 350, 391, 411, 434, 466, 468, 493, 563, 606, 624, 669, 714, 732, 747, 784, 835, 843, 888, 921, 930, 953, 966, 988, 1003, 1008, 1020, 1086, 1104, 1107, 1126, 1162, 1173, 1183, 1220, 1237, 1282, 1327, 1345, 1362, 1369, 1392, 1428, 1444, 1463, 1492, 1519, 1528, 1628, 1640, 1652, 1670, 1688, 1748, 2993, 3035, 3084, 3109, 3133, 3155, 3175, 3196, 3216, 3230, 3480, 3566, 3574, 3719
Zero-point energy: 6.430 eV
Entropy at 298.15 K (vibrations below 60 cm^-1 counted as 60): 480.9 J/(mol K)
Rotational constants (GHz): 0.896, 0.536, 0.353

28
C11H14N2O
H 3.50 -1.36 -2.46
C -0.85 0.19 -2.03
H -3.34 1.94 0.53
C 2.68 -1.15 -1.80
C 1.49 -0.65 -2.33
H -2.51 1.42 -2.01
C -2.33 1.70 0.89
C 0.41 -0.36 -1.49
H -1.16 -0.22 -2.99
C 1.89 -1.39 1.87
C 1.73 -1.12 0.41
H 0.96 -1.21 3.65
C -1.33 1.94 -0.24
H 1.40 -0.47 -3.39
C 2.80 -1.38 -0.44
N -2.23 0.33 1.41
C -1.61 1.14 -1.48
H 3.71 -1.78 -0.01
H -0.32 1.76 0.12
H -2.87 0.21 2.18
H 0.01 -0.60 2.34
H -2.52 -0.32 0.69
C 0.54 -0.62 -0.12
O 2.91 -1.88 2.32
H -1.40 3.00 -0.51
H -0.31 -0.44 0.51
N 0.84 -1.07 2.67
H -2.10 2.38 1.71

**NCC/C=C/c1cccc(F)c1, C10H12FN**

Frequencies (harmonic, cm-1): 22, 56, 80, 111, 166, 227, 246, 271, 321, 334, 391, 447, 462, 498, 524, 601, 616, 696, 761, 789, 830, 840, 888, 902, 905, 916, 971, 987, 994, 1010, 1022, 1094, 1119, 1128, 1170, 1172, 1182, 1216, 1271, 1300, 1322, 1337, 1342, 1348, 1379, 1426, 1479, 1486, 1520, 1524, 1634, 1654, 1659, 1706, 2973, 3035, 3078, 3093, 3135, 3146, 3183, 3202, 3210, 3222, 3503, 3592
Zero-point energy: 5.438 eV
Entropy at 298.15 K (vibrations below 60 cm^-1 counted as 60): 445.5 J/(mol K)
Rotational constants (GHz): 1.972, 0.392, 0.356

24
C10H12FN
H 3.67 -0.74 -3.37
H -2.63 -1.35 2.22
C 0.09 0.73 0.34
H -4.22 -0.41 0.62
H -2.71 -0.22 0.04
C -2.79 -0.28 2.08
F 3.41 -2.36 -1.38
C -0.42 -0.02 1.33
H -1.62 1.52 2.17
N -3.34 0.07 0.78
C 2.24 0.76 -2.74
C 1.81 -0.88 -0.53
C 1.32 1.13 -1.76
C -1.46 0.45 2.29
H -0.27 1.75 0.24
H 0.77 2.05 -1.86
H 1.70 -1.53 0.32
C 2.95 -0.43 -2.63
C 2.72 -1.22 -1.51
H 2.40 1.40 -3.60
H -0.10 -1.06 1.43
H -3.49 0.05 2.85
C 1.09 0.31 -0.65
H -1.12 0.27 3.31

**NCC/C=C/c1cccc(N)c1, C10H14N2**

Frequencies (harmonic, cm-1): 21, 56, 79, 113, 165, 219, 239, 271, 276, 318, 333, 381, 443, 450, 496, 536, 590, 618, 656, 699, 768, 785, 831, 843, 876, 890, 905, 913, 971, 982, 993, 1010, 1015, 1093, 1118, 1128, 1138, 1171, 1184, 1198, 1218, 1292, 1322, 1334, 1340, 1350, 1354, 1380, 1425, 1480, 1499, 1521, 1531, 1635, 1653, 1654, 1669, 1706, 2972, 3033, 3076, 3091, 3133, 3143, 3171, 3174, 3184, 3200, 3501, 3565, 3591, 3667
Zero-point energy: 6.114 eV
Entropy at 298.15 K (vibrations below 60 cm^-1 counted as 60): 454.3 J/(mol K)
Rotational constants (GHz): 1.982, 0.400, 0.363

26
C10H14N2
C -0.40 2.52 2.78
H -0.16 -2.59 -3.94
H -1.84 1.74 1.57
H 0.00 3.28 2.09
H -1.56 -3.49 -2.12
H 1.05 1.35 0.57
C 0.56 0.73 1.32
H 1.47 0.30 -1.25
H 1.50 1.56 3.04
H 0.11 0.53 3.39
H -1.46 -2.49 0.14
N -1.78 2.14 2.49
C -0.85 -2.10 -0.65
C 0.01 -0.44 0.95
H 2.32 -0.04 -3.44
C 0.74 -1.08 -2.71
H -2.38 2.96 2.50
C 0.79 -0.52 -1.43
N 1.50 -0.54 -3.75
H 1.74 -1.19 -4.47
C -0.12 -2.15 -2.95
H -0.50 -1.02 1.71
C -0.90 -2.66 -1.93
C 0.50 1.28 2.70
H -0.36 2.93 3.78
C -0.00 -1.02 -0.40

**NCC/C=C\c1cccc(N)c1, C10H14N2**

Frequencies (harmonic, cm-1): 45, 81, 97, 130, 178, 225, 256, 278, 296, 315, 389, 421, 452, 472, 511, 538, 587, 635, 684, 715, 746, 764, 807, 848, 888, 894, 904, 941, 965, 981, 992, 1005, 1012, 1092, 1108, 1123, 1135, 1169, 1185, 1196, 1224, 1284, 1303, 1340, 1346, 1356, 1360, 1426, 1445, 1487, 1495, 1521, 1534, 1634, 1651, 1655, 1667, 1695, 2978, 3034, 3078, 3111, 3128, 3151, 3171, 3174, 3182, 3199, 3489, 3563, 3579, 3666
Zero-point energy: 6.136 eV
Entropy at 298.15 K (vibrations below 60 cm^-1 counted as 60): 443.2 J/(mol K)
Rotational constants (GHz): 1.487, 0.607, 0.461

26
C10H14N2
C -1.18 0.18 -2.00
C -0.45 0.32 -0.82
C -2.46 0.91 0.38
H 0.36 -0.56 -3.07
H -2.95 1.20 1.30
N -0.52 -0.10 -3.20
H 3.25 -0.78 2.09
H -0.67 1.66 2.26
C -1.08 0.67 0.38
H 0.66 -1.50 0.66
C -3.19 0.77 -0.80
C 1.22 -1.19 1.54
C 0.64 0.05 2.14
C -0.34 0.83 1.64
H 1.14 -1.99 2.29
H -1.09 -0.58 -3.88
N 2.85 -0.03 0.12
H 0.62 0.17 -0.84
C -2.56 0.41 -1.98
H 2.52 0.87 0.46
C 2.69 -1.03 1.18
H 3.82 0.08 -0.11
H 1.05 0.34 3.10
H -3.13 0.31 -2.90
H 3.08 -1.98 0.82
H -4.25 0.95 -0.79

**NCC/C=C\c1cccc(O)c1, C10H13NO**

Frequencies (harmonic, cm-1): 39, 85, 102, 138, 172, 238, 257, 272, 312, 331, 394, 432, 445, 470, 519, 538, 600, 676, 714, 760, 768, 801, 846, 890, 893, 904, 919, 947, 991, 1005, 1007, 1014, 1102, 1115, 1123, 1165, 1172, 1188, 1210, 1226, 1283, 1307, 1340, 1344, 1353, 1356, 1426, 1442, 1489, 1504, 1521, 1532, 1633, 1653, 1666, 1697, 2976, 3036, 3079, 3114, 3129, 3152, 3167, 3190, 3191, 3204, 3494, 3584, 3844
Zero-point energy: 5.795 eV
Entropy at 298.15 K (vibrations below 60 cm^-1 counted as 60): 439.2 J/(mol K)
Rotational constants (GHz): 2.195, 0.470, 0.411

25
C10H13NO
H 0.54 -1.50 -2.77
H 1.20 -0.80 1.20
H 2.04 1.96 0.24
C -1.03 0.12 -0.24
C -0.82 1.01 0.91
H 3.45 -0.03 1.84
O -3.91 -1.42 -1.85
H 3.64 1.70 0.23
H 1.30 -0.43 2.92
C -1.57 -1.55 -2.43
H -1.78 -2.19 -3.27
C 1.31 0.01 1.92
H 1.03 -0.01 -0.87
N 2.75 1.25 0.37
H 0.13 1.72 2.62
H -1.59 1.76 1.06
H -3.16 0.09 0.06
C -2.34 -0.25 -0.54
H -3.95 -1.99 -2.62
C -2.60 -1.09 -1.62
C 2.65 0.70 1.72
C 0.02 -0.33 -1.06
H 2.79 1.46 2.50
C 0.17 0.97 1.83
C -0.26 -1.16 -2.14